Reaction enthalpies from bond strengths (calculated, isolated molecules, 298.15 K, bond dissociation enthalpies in kcal/mol, machine-learned potential, ±0.6 kcal/mol):

CC(=O)OC(C)CCC1CC1 + BrBr → CBr + CC(=O)OC(Br)CCC1CC1: ΔH -3.7 kcal/mol
  broken: C-C in CC(=O)OC(C)CCC1CC1 90.2, Br-Br in BrBr 46.0
  formed: C-Br in CBr 70.2, C-Br in CC(=O)OC(Br)CCC1CC1 69.7

CC(=O)OC(C)CCN(C)C + Br → CC(=O)OC(Br)CCN(C)C + C: ΔH 2.7 kcal/mol
  broken: C-C in CC(=O)OC(C)CCN(C)C 90.5, Br-H in Br 87.2
  formed: C-Br in CC(=O)OC(Br)CCN(C)C 70.3, C-H in C 104.7